Calculated enthalpies of homolysis (isolated molecules, 298.15 K, machine-learned potential, ±0.5 kcal/mol)

C=Cc1cccnc1C=O

bond: radicals formed; enthalpy of homolysis (kcal/mol)
C-C: vinyl radical ([CH]=C) + O=Cc1[c]cccn1; 116.1
C-H: C=Cc1c[c]cnc1C=O + hydrogen atom ([H]); 113.3
C-H: C=Cc1[c]ccnc1C=O + hydrogen atom ([H]); 111.8
C-H: [CH]=Cc1cccnc1C=O + hydrogen atom ([H]); 110.5
C-H: C=Cc1cc[c]nc1C=O + hydrogen atom ([H]); 108.0
C-H: C=[C]c1cccnc1C=O + hydrogen atom ([H]); 101.9
C-H: C=Cc1cccnc1[C]=O + hydrogen atom ([H]); 92.7
C-C: C=Cc1[c]nccc1 + formyl radical ([CH]=O); 90.9

C=Cc1cccnc1CO

C-C: vinyl radical ([CH]=C) + OCc1[c]cccn1; 115.9
C-H: C=Cc1c[c]cnc1CO + hydrogen atom ([H]); 113.9
C-H: C=Cc1[c]ccnc1CO + hydrogen atom ([H]); 111.9
C-H: [CH]=Cc1cccnc1CO + hydrogen atom ([H]); 111.1
C-H: C=Cc1cc[c]nc1CO + hydrogen atom ([H]); 108.7
O-H: C=Cc1cccnc1C[O] + hydrogen atom ([H]); 108.4
C-H: C=[C]c1cccnc1CO + hydrogen atom ([H]); 101.9
C-C: C=Cc1[c]nccc1 + [CH2]O; 96.3
C-O: [CH2]c1ncccc1C=C + hydroxyl radical ([OH]); 85.0
C-H: C=Cc1cccnc1[CH]O + hydrogen atom ([H]); 79.5